## Conformers (calculated, gas phase, atoms numbered as in the SMILES, hydrogens last, ±0.004 eV)

### NC(=O)C1(NC(=O)[C@H]2CCCN(/C=N\c3nnn[nH]3)C2)CC1

conformer	shape	relative energy (eV)
1	H23-N1-C2-O3 9°; N1-C2-C4-N5 -33°; C2-C4-N5-C6 74°; C4-N5-C6-O7 -2°; N5-C6-C8-C9 99°; hydrogen bond N1-H···O7 2.01 Å	0.000
2	H23-N1-C2-O3 156°; N1-C2-C4-N5 -35°; C2-C4-N5-C6 76°; C4-N5-C6-O7 -4°; N5-C6-C8-C9 14°; hydrogen bond N1-H···O7 1.99 Å	0.035
3	H23-N1-C2-O3 -7°; N1-C2-C4-N5 27°; C2-C4-N5-C6 -75°; C4-N5-C6-O7 -10°; N5-C6-C8-C9 139°; hydrogen bond N1-H···O7 2.24 Å	0.036
4	H23-N1-C2-O3 10°; N1-C2-C4-N5 -33°; C2-C4-N5-C6 77°; C4-N5-C6-O7 -8°; N5-C6-C8-C9 152°; hydrogen bond N1-H···O7 2.00 Å	0.055
5	H23-N1-C2-O3 161°; N1-C2-C4-N5 171°; C2-C4-N5-C6 -68°; C4-N5-C6-O7 -22°; N5-C6-C8-C9 133°	0.095

### C[Si](C)(C)[C@H]1N[C@H]2S[C@]3(CN)NCN[C@@H]3[C@@H]21

conformer	shape	relative energy (eV)
1	C1-Si2-C5-N6 -178°; S8-C9-C10-N11 -174°; C9-C10-N11-H31 -90°; hydrogen bond N12-H···N11 2.27 Å	0.000
2	C1-Si2-C5-N6 62°; S8-C9-C10-N11 -54°; C9-C10-N11-H31 68°	0.025
3	C1-Si2-C5-N6 -51°; S8-C9-C10-N11 63°; C9-C10-N11-H31 -69°	0.029
4	C1-Si2-C5-N6 80°; S8-C9-C10-N11 -180°; C9-C10-N11-H31 177°	0.042
5	C1-Si2-C5-N6 -58°; S8-C9-C10-N11 63°; C9-C10-N11-H31 -52°	0.076

### CC(C)C/C=C/COO

conformer	shape	relative energy (eV)
1	C1-C2-C4-C5 61°; C2-C4-C5-C6 -122°; C5-C6-C7-O8 -116°; C6-C7-O8-O9 70°; C7-O8-O9-H23 -91°	0.000
2	C1-C2-C4-C5 175°; C2-C4-C5-C6 -116°; C5-C6-C7-O8 -114°; C6-C7-O8-O9 71°; C7-O8-O9-H23 -88°	0.023
3	C1-C2-C4-C5 -63°; C2-C4-C5-C6 -117°; C5-C6-C7-O8 -116°; C6-C7-O8-O9 70°; C7-O8-O9-H23 -91°	0.029
4	C1-C2-C4-C5 63°; C2-C4-C5-C6 -122°; C5-C6-C7-O8 -118°; C6-C7-O8-O9 -172°; C7-O8-O9-H23 -116°	0.036
5	C1-C2-C4-C5 62°; C2-C4-C5-C6 -122°; C5-C6-C7-O8 -117°; C6-C7-O8-O9 -177°; C7-O8-O9-H23 114°	0.042